Computed conformers of c1cnnc(/N=N/[C@@H]2CC[C@H]3[C@H]4C[C@H]4CCN[C@@H]3C2)c1 (gas phase, atoms numbered as in the SMILES, hydrogens last, machine-learned potential, ±0.1 kcal/mol):

conformer: shape | ΔE (kcal/mol)
1: N4-C5-N6-N7 -159°; N6-N7-C8-C9 -118°; N7 on C8 equatorial; C12 on C11 equatorial; N17 on C18 equatorial | 0.00
2: N4-C5-N6-N7 164°; N6-N7-C8-C9 -122°; N7 on C8 equatorial; C12 on C11 equatorial; N17 on C18 equatorial | 0.10
3: N4-C5-N6-N7 -166°; N6-N7-C8-C9 6°; N7 on C8 equatorial; C12 on C11 equatorial; N17 on C18 equatorial | 1.09
4: N4-C5-N6-N7 44°; N6-N7-C8-C9 -126°; N7 on C8 equatorial; C12 on C11 equatorial; N17 on C18 equatorial | 1.54
5: N4-C5-N6-N7 49°; N6-N7-C8-C9 117°; N7 on C8 equatorial; C12 on C11 equatorial; N17 on C18 equatorial | 2.65